**Geometry and vibrations (calculated, isolated molecules, Å, at the energy minimum)**

CCc1cc(N)oc1S(N)(=O)=O, C6H10N2O3S:

Vibrational wavenumbers, cm⁻¹: 36, 51, 93, 132, 155, 204, 214, 250, 272, 284, 291, 356, 373, 442, 457, 506, 534, 586, 589, 636, 667, 694, 714, 768, 783, 798, 876, 975, 1009, 1047, 1089, 1095, 1102, 1142, 1183, 1207, 1225, 1289, 1347, 1373, 1412, 1429, 1464, 1495, 1505, 1513, 1593, 1596, 1638, 1679, 3043, 3058, 3112, 3127, 3136, 3257, 3534, 3565, 3651, 3672
Zero-point energy: 451 kJ/mol
Entropy at 298.15 K (vibrations below 60 cm^-1 counted as 60): 460.7 J/(mol K)
Rotational constants (GHz): 1.056, 0.759, 0.504

22
CCc1cc(N)oc1S(N)(=O)=O C6H10N2O3S
C 1.5589 -2.2255 -0.7312
C 0.3968 -1.9295 0.2160
C -0.2686 -0.6331 -0.1172
C -1.3775 -0.4690 -1.0116
C -1.6303 0.8675 -1.0724
N -2.6045 1.6251 -1.6844
O -0.7729 1.5603 -0.2989
C 0.0637 0.6271 0.2782
S 1.3041 1.2612 1.3067
N 0.5642 1.9108 2.6125
O 2.0323 0.1288 1.7705
O 1.9265 2.3547 0.6437
H 2.3301 -1.4652 -0.6246
H 1.9996 -3.1949 -0.5043
H 1.2255 -2.2350 -1.7684
H 0.7655 -1.9011 1.2383
H -0.3484 -2.7231 0.1498
H -1.9064 -1.2483 -1.5316
H -2.2866 2.5463 -1.9414
H -3.0460 1.1546 -2.4563
H 0.0253 1.2381 3.1384
H 0.0487 2.7498 2.3882

CCc1cc(/N=C/O[C@@](C)(Br)c2nnno2)cc2ncccc12, C15H14BrN5O2:

Vibrational wavenumbers, cm⁻¹: 16, 25, 37, 63, 71, 84, 89, 128, 141, 160, 180, 192, 214, 230, 259, 278, 282, 305, 311, 319, 334, 377, 405, 413, 431, 477, 503, 528, 536, 548, 586, 602, 638, 679, 683, 697, 747, 759, 781, 785, 793, 831, 833, 890, 897, 906, 914, 970, 972, 979, 984, 997, 1014, 1039, 1060, 1064, 1075, 1105, 1110, 1118, 1152, 1155, 1179, 1188, 1203, 1229, 1253, 1284, 1307, 1353, 1363, 1374, 1386, 1398, 1416, 1418, 1426, 1433, 1455, 1485, 1488, 1490, 1492, 1510, 1518, 1539, 1559, 1616, 1644, 1663, 1716, 3023, 3044, 3056, 3059, 3120, 3124, 3146, 3151, 3163, 3164, 3196, 3201, 3203, 3212
Zero-point energy: 730 kJ/mol
Entropy at 298.15 K (vibrations below 60 cm^-1 counted as 60): 620.1 J/(mol K)
Rotational constants (GHz): 0.373, 0.124, 0.103

37
CCc1cc(/N=C/O[C@@](C)(Br)c2nnno2)cc2ncccc12 C15H14BrN5O2
C 2.6822 -1.2101 -2.2840
C 1.7874 -0.1453 -2.8988
C 0.6938 0.3773 -2.0001
C 0.5007 -0.1098 -0.7351
C -0.5239 0.3957 0.1056
N -0.6445 -0.1973 1.3789
C -0.7616 0.5498 2.3843
O -0.9150 0.0572 3.6377
C -1.0147 -1.3336 3.7952
C -0.9648 -1.6008 5.2846
Br -2.7256 -1.9750 3.0970
C 0.1264 -2.0355 3.1054
N 1.3706 -1.6978 3.2501
N 2.0481 -2.6342 2.5055
N 1.2785 -3.4686 1.9847
O -0.0450 -3.1155 2.3728
C -1.3756 1.3720 -0.3379
C -1.2158 1.8965 -1.6435
N -2.0892 2.8657 -2.0357
C -1.9500 3.3572 -3.2468
C -0.9588 2.9404 -4.1577
C -0.0764 1.9649 -3.7718
C -0.1803 1.4052 -2.4789
H 3.4409 -1.5177 -3.0010
H 2.1146 -2.0952 -1.9994
H 3.1927 -0.8370 -1.3969
H 1.3284 -0.5426 -3.8080
H 2.4037 0.6980 -3.2206
H 1.1291 -0.8941 -0.3378
H -0.7377 1.6357 2.4015
H -1.0697 -2.6660 5.4735
H -1.7765 -1.0651 5.7682
H -0.0074 -1.2513 5.6670
H -2.1938 1.7370 0.2669
H -2.6558 4.1270 -3.5345
H -0.9072 3.3877 -5.1395
H 0.6921 1.6252 -4.4509